# Enthalpies of isomers of C8H10O (computed, isolated molecules, 298.15 K, ±0.008 eV)

isomer: enthalpy above the lowest of these (eV)
C#C[C@H]1CO[C@@H](C=C)C1: 0.009
C#C[C@H]1CO[C@H](C=C)C1: 0.000